Computed positions (Å), relaxed molecules. Atoms in no particular order

20
C7H10ClNO
H 0.868 1.290 -0.307
H -1.239 1.865 0.630
C 0.666 -0.340 2.152
H 1.012 -0.564 3.153
C 0.072 0.553 -0.453
C -0.547 0.920 -1.793
C 0.666 -0.842 -0.305
H 1.692 -1.962 1.234
C -0.936 0.823 0.659
N -0.683 -0.080 -2.704
O -0.865 2.069 -2.029
Cl -2.478 -0.087 0.348
H -0.649 -1.037 -2.407
H -0.139 -1.581 -0.295
H -0.956 0.796 2.861
H -1.225 0.137 -3.521
H 2.392 -0.396 0.912
C 1.439 -0.925 1.008
H 1.325 -1.069 -1.142
C -0.413 0.430 2.000

SMILES: NC(=O)[C@@H]1CCC=C[C@@H]1Cl

---

17
C7H8N2
C -0.426 -1.591 -2.013
C -1.879 0.074 -1.480
H -0.184 -2.414 -2.672
C 0.979 0.179 1.000
H 0.460 2.245 1.265
H -2.801 0.593 -1.706
C 0.087 -0.199 -0.131
H 1.310 1.517 2.636
N 2.043 -0.506 1.172
H -0.394 1.145 2.337
C 0.422 -1.266 -0.967
H 1.332 -1.818 -0.789
N -1.566 -0.942 -2.283
H -1.422 1.315 0.200
H 2.566 -0.153 1.971
C -1.096 0.481 -0.403
C 0.567 1.340 1.862

SMILES: CC(=N)c1ccncc1

---

27
C11H12FNO2
C 3.179 0.403 1.736
C 2.421 -0.537 2.407
C 1.309 -1.073 1.764
C 1.753 0.279 -0.167
H 0.049 -0.486 -2.969
C -1.243 -0.187 -0.591
H -0.733 -1.970 0.442
C 2.867 0.827 0.457
H 1.492 0.611 -1.165
O -3.324 1.854 -0.849
F 4.253 0.926 2.346
H -1.444 -0.108 -3.830
H -1.024 1.155 1.035
C -0.242 -1.259 -0.224
H -1.310 -1.619 -2.930
H -2.751 1.328 -1.464
H -2.117 -0.150 1.358
H 0.704 -1.808 2.278
C -3.005 1.508 0.392
H 2.696 -0.835 3.408
C 0.966 -0.678 0.474
C -1.038 -0.564 -2.932
N -1.592 0.127 -1.775
C -1.824 0.560 0.584
H 3.483 1.569 -0.028
O -3.590 1.933 1.353
H 0.067 -1.808 -1.112

SMILES: C/N=C(/CC(=O)O)Cc1ccc(F)cc1

---

18
C3H8N2O4S
H 0.749 1.933 -0.822
C -0.414 0.291 2.565
O -1.113 -1.791 1.153
C -0.146 0.215 -0.217
H -1.441 0.635 2.469
H -0.290 -0.288 3.477
H -1.132 0.676 -0.211
C -0.031 -0.730 -1.405
H 0.924 -1.247 -1.430
N 0.864 1.234 -0.100
S -0.059 -0.823 1.250
O 1.304 -1.255 1.368
H -0.840 -1.458 -1.423
H 1.793 0.836 -0.160
O -0.751 1.086 -2.684
H 0.292 1.114 2.523
O 0.411 -0.463 -3.662
N -0.127 0.033 -2.689

SMILES: CS(=O)(=O)[C@@H](N)C[N+](=O)[O-]